## Isomers (computed, gas phase, 298.15 K)

### C13H12O3 (±1.1 kJ/mol)

isomer: relative enthalpy (kJ/mol)
C=C/C=C(/C=O)C(=O)c1ccc(OC)cc1: 0
C=C/C=C(\C=O)C(=O)c1ccc(OC)cc1: 2

### C12H8N6O (±3 kJ/mol)

O=C(Nc1ncnc2cnncc12)c1cccnc1: 89
O=C(Nc1cccnc1)c1ccc2nncnc2n1: 85
O=C(Nc1ccnnn1)c1ccc2nccnc2c1: 143
C=Cc1ccc2nnc3nncnc3c2c1C(N)=O: 215
O=C(Nc1cccnc1)c1ncnc2ncncc12: 0
O=C(Nc1nccnn1)c1cccc2ncncc12: 91
O=C(Nc1ncnc2ccccc12)c1cncnn1: 71
O=C(Nc1ccnnc1)c1cccc2ncnnc12: 169

### C14H22N6O2S2 (±1.4 kJ/mol)

C[C@H](C/N=N/[C@]12CCCCCC[C@@H]1NCS2)c1nsc([N+](=O)[O-])n1: 7
C[C@H](C/N=N/[C@@]12CCCCCC[C@@H]1NCS2)c1nsc([N+](=O)[O-])n1: 0
C[C@H](C/N=N/[C@@]12CCCCCC[C@H]1NCS2)c1nsc([N+](=O)[O-])n1: 4